Conformers (calculated, gas phase, atoms numbered as in the SMILES, hydrogens last, machine-learned potential, ±0.004 eV)

COC(=O)c1c(C)cccc1O:

| conformer | shape | energy above the lowest (eV) |
| --- | --- | --- |
| 1 | C1-O2-C3-O4 0°; O2-C3-C5-C6 0°; C10-C11-O12-H22 -180°; hydrogen bond O12-H···O4 1.66 Å | 0.000 |
| 2 | C1-O2-C3-O4 1°; O2-C3-C5-C6 -165°; C10-C11-O12-H22 175° | 0.126 |
| 3 | C1-O2-C3-O4 4°; O2-C3-C5-C6 -122°; C10-C11-O12-H22 -2° | 0.352 |

CN(C(=O)N[C@H]1OC[C@H](CN)[C@H]1C(F)(F)F)c1cnccn1:

| conformer | shape | energy above the lowest (eV) |
| --- | --- | --- |
| 1 | C1-N2-C3-O4 0°; N2-C3-N5-C6 -180°; C3-N5-C6-O7 127°; C8-C9-C10-N11 63°; C9-C10-N11-H33 169°; hydrogen bond N5-H···N22 1.82 Å | 0.000 |
| 2 | C1-N2-C3-O4 2°; N2-C3-N5-C6 -175°; C3-N5-C6-O7 111°; C8-C9-C10-N11 62°; C9-C10-N11-H33 59°; hydrogen bond N5-H···N22 1.81 Å | 0.006 |
| 3 | C1-N2-C3-O4 0°; N2-C3-N5-C6 177°; C3-N5-C6-O7 155°; C8-C9-C10-N11 -176°; C9-C10-N11-H33 -70°; hydrogen bond N5-H···N22 1.85 Å | 0.008 |
| 4 | C1-N2-C3-O4 1°; N2-C3-N5-C6 -175°; C3-N5-C6-O7 88°; C8-C9-C10-N11 163°; C9-C10-N11-H33 72°; hydrogen bond N5-H···N22 1.81 Å | 0.018 |
| 5 | C1-N2-C3-O4 0°; N2-C3-N5-C6 178°; C3-N5-C6-O7 163°; C8-C9-C10-N11 -179°; C9-C10-N11-H33 -164°; hydrogen bond N5-H···N22 1.86 Å | 0.055 |

CN(C(=O)N[C@H]1OC[C@H](CN)[C@@H]1C(F)(F)F)c1cnccn1:

| conformer | shape | energy above the lowest (eV) |
| --- | --- | --- |
| 1 | C1-N2-C3-O4 0°; N2-C3-N5-C6 176°; C3-N5-C6-O7 -63°; C8-C9-C10-N11 68°; C9-C10-N11-H33 164°; hydrogen bond N5-H···N22 1.83 Å | 0.000 |
| 2 | C1-N2-C3-O4 2°; N2-C3-N5-C6 -170°; C3-N5-C6-O7 166°; C8-C9-C10-N11 173°; C9-C10-N11-H33 64°; hydrogen bond N5-H···N22 1.86 Å | 0.034 |
| 3 | C1-N2-C3-O4 2°; N2-C3-N5-C6 -172°; C3-N5-C6-O7 166°; C8-C9-C10-N11 172°; C9-C10-N11-H33 -77°; hydrogen bond N5-H···N22 1.86 Å | 0.073 |
| 4 | C1-N2-C3-O4 3°; N2-C3-N5-C6 -171°; C3-N5-C6-O7 166°; C8-C9-C10-N11 172°; C9-C10-N11-H33 -77°; hydrogen bond N5-H···N22 1.86 Å | 0.074 |
| 5 | C1-N2-C3-O4 2°; N2-C3-N5-C6 -176°; C3-N5-C6-O7 136°; C8-C9-C10-N11 -52°; C9-C10-N11-H33 154°; hydrogen bond N5-H···N22 1.84 Å | 0.099 |

CC(=O)c1ccc(S(C)(=O)=O)[nH]1:

| conformer | shape | energy above the lowest (eV) |
| --- | --- | --- |
| 1 | C1-C2-C4-C5 1°; C6-C7-S8-C9 84° | 0.000 |
| 2 | C1-C2-C4-C5 -178°; C6-C7-S8-C9 -78° | 0.135 |

COCCC(=N)CO:

| conformer | shape | energy above the lowest (eV) |
| --- | --- | --- |
| 1 | C1-O2-C3-C4 179°; O2-C3-C4-C5 68°; C3-C4-C5-N6 -27°; C4-C5-C7-O8 176°; C5-C7-O8-H19 3°; hydrogen bond N6-H···O2 2.17 Å; hydrogen bond O8-H···N6 1.98 Å | 0.000 |
| 2 | C1-O2-C3-C4 177°; O2-C3-C4-C5 -63°; C3-C4-C5-N6 -80°; C4-C5-C7-O8 -178°; C5-C7-O8-H19 -1°; hydrogen bond O8-H···N6 2.00 Å | 0.030 |
| 3 | C1-O2-C3-C4 -70°; O2-C3-C4-C5 -61°; C3-C4-C5-N6 19°; C4-C5-C7-O8 -176°; C5-C7-O8-H19 -3°; hydrogen bond N6-H···O2 2.17 Å; hydrogen bond O8-H···N6 1.98 Å | 0.049 |

CSCC(=O)/C=C/C(C)(C)C:

| conformer | shape | energy above the lowest (eV) |
| --- | --- | --- |
| 1 | C1-S2-C3-C4 65°; S2-C3-C4-O5 -104°; C3-C4-C6-C7 178°; C6-C7-C8-C9 0° | 0.000 |
| 2 | C1-S2-C3-C4 65°; S2-C3-C4-O5 -97°; C3-C4-C6-C7 -2°; C6-C7-C8-C9 -2° | 0.018 |
| 3 | C1-S2-C3-C4 -66°; S2-C3-C4-O5 3°; C3-C4-C6-C7 -180°; C6-C7-C8-C9 0° | 0.102 |
| 4 | C1-S2-C3-C4 68°; S2-C3-C4-O5 -6°; C3-C4-C6-C7 1°; C6-C7-C8-C9 1° | 0.103 |